**Calculated heats of reaction (isolated molecules, 298.15 K, machine-learned potential, ±0.7 kcal/mol)**

reaction: type | reaction enthalpy (kcal/mol)
CC(=O)Oc1cnc(Cl)nc1 + nitric acid, O[N+](=O)[O-] = CC(=O)Oc1cnc(Cl)nc1[N+](=O)[O-] + water, O: nitration of the aromatic ring with nitric acid | -22.5
CC(=O)Oc1cnc(Cl)nc1 + water, O = acetic acid, CC(=O)O + Oc1cnc(Cl)nc1: hydrolysis of the C(=O)-O bond | -2.1